**Calculated conformers (gas phase, atoms numbered as in the SMILES, hydrogens last, ±0.004 eV)**

O=[N+]([O-])O[C@H]1C[C@H](CO)CO1

conformer: shape | energy above the lowest (eV)
1: O1-N2-O4-C5 -13°; N2-O4-C5-C6 174°; C6-C7-C8-O9 -176°; C7-C8-O9-H18 -179° | 0.000
2: O1-N2-O4-C5 168°; N2-O4-C5-C6 174°; C6-C7-C8-O9 -174°; C7-C8-O9-H18 -69° | 0.012
3: O1-N2-O4-C5 -13°; N2-O4-C5-C6 174°; C6-C7-C8-O9 -58°; C7-C8-O9-H18 84° | 0.028
4: O1-N2-O4-C5 167°; N2-O4-C5-C6 174°; C6-C7-C8-O9 67°; C7-C8-O9-H18 -67° | 0.037
5: O1-N2-O4-C5 0°; N2-O4-C5-C6 81°; C6-C7-C8-O9 -177°; C7-C8-O9-H18 -179° | 0.064

O=[N+]([O-])O[C@H]1C[C@@H](CO)CO1

1: O1-N2-O4-C5 -15°; N2-O4-C5-C6 175°; C6-C7-C8-O9 -66°; C7-C8-O9-H18 175° | 0.000
2: O1-N2-O4-C5 -14°; N2-O4-C5-C6 174°; C6-C7-C8-O9 176°; C7-C8-O9-H18 71° | 0.028
3: O1-N2-O4-C5 169°; N2-O4-C5-C6 172°; C6-C7-C8-O9 58°; C7-C8-O9-H18 -177° | 0.038
4: O1-N2-O4-C5 -176°; N2-O4-C5-C6 78°; C6-C7-C8-O9 179°; C7-C8-O9-H18 -173° | 0.065
5: O1-N2-O4-C5 6°; N2-O4-C5-C6 77°; C6-C7-C8-O9 -64°; C7-C8-O9-H18 175° | 0.072

O=[N+]([O-])O[C@H]1C[C@H](Cc2ccccc2)CO1

1: O1-N2-O4-C5 -13°; N2-O4-C5-C6 174°; C6-C7-C8-C9 64°; C7-C8-C9-C10 76° | 0.000
2: O1-N2-O4-C5 -13°; N2-O4-C5-C6 172°; C6-C7-C8-C9 -179°; C7-C8-C9-C10 103° | 0.001
3: O1-N2-O4-C5 169°; N2-O4-C5-C6 174°; C6-C7-C8-C9 -178°; C7-C8-C9-C10 -75° | 0.002
4: O1-N2-O4-C5 169°; N2-O4-C5-C6 174°; C6-C7-C8-C9 -54°; C7-C8-C9-C10 -92° | 0.030
5: O1-N2-O4-C5 -179°; N2-O4-C5-C6 81°; C6-C7-C8-C9 65°; C7-C8-C9-C10 78° | 0.066